Geometry, computed (isolated molecules, Å, at the energy minimum)

CC(=O)OO (peracetic acid), C2H4O3:

Rotational constants (GHz): 10.921, 4.316, 3.154

9
CC(=O)OO
H -1.8775 0.6314 0.2186
H 1.8871 0.0655 -1.2875
H -0.8954 0.1793 1.6326
O 2.3086 0.3065 -0.4355
O 0.0924 -0.2743 -1.4569
C -1.1489 -0.0744 0.6089
H -1.5819 -1.0704 0.5669
O 1.1595 0.2815 0.4263
C 0.0561 -0.0449 -0.2734

C/C(=C/C(C)(C)C)B(O)O, C7H15BO2:

Rotational constants (GHz): 1.801, 0.865, 0.770

25
C/C(=C/C(C)(C)C)B(O)O
C 2.2201 -0.8607 0.6127
C 1.2063 0.1939 0.1560
H 0.0320 -0.0925 1.9647
C 1.7120 1.5781 0.5741
H 2.0647 0.3030 -1.8127
H -2.2676 -1.3514 -2.6486
H 1.8959 -1.8589 0.3187
B -1.7884 -0.3073 -1.0963
O -2.2415 0.8245 -1.7235
H 0.7265 -0.8380 -1.6931
H 3.1962 -0.6689 0.1648
H 0.4151 0.9051 -1.7448
H 2.6883 1.7786 0.1300
H 2.3351 -0.8458 1.6973
C -0.0895 -0.0748 0.8808
H -2.1461 1.6037 -1.1758
O -1.8880 -1.4817 -1.7762
H -2.0997 -0.5526 2.4040
H 1.8126 1.6445 1.6582
H 1.0211 2.3571 0.2502
C -2.4457 -0.5996 1.3720
H -3.2690 0.1085 1.2556
C -1.3193 -0.3070 0.4029
H -2.8569 -1.5939 1.1904
C 1.0859 0.1360 -1.3613

FC[C@H]1N[C@H]1C(F)(F)F, C4H5F4N:

Rotational constants (GHz): 3.216, 0.974, 0.895

14
FC[C@H]1N[C@H]1C(F)(F)F
N 1.0362 -0.0519 -0.9926
F -0.0196 1.8745 0.7671
C -1.4906 -0.0627 -0.8351
F -1.9978 -0.5415 -2.0350
H -1.3645 1.0108 -0.9246
H 1.3870 -1.0970 0.9096
C 0.8155 -0.3182 0.4217
H -0.2286 -1.8190 -0.7415
H -2.2148 -0.2967 -0.0553
C -0.1852 -0.7486 -0.5805
F 0.0217 0.5203 2.4423
F 1.8573 1.3489 1.6767
C 0.6613 0.8731 1.3182
H 1.7222 -0.6919 -1.3711

CO[C@H]1CCCC[C@@H](CN)CC1, C10H21NO:

Rotational constants (GHz): 1.766, 0.499, 0.434

33
CO[C@H]1CCCC[C@@H](CN)CC1
H 0.2393 2.2764 0.5333
C 1.4063 0.4674 0.6024
H 3.3748 1.2535 0.2917
H 0.8260 0.1724 1.4820
C -3.9679 0.2419 -1.1876
H -2.4893 -1.1937 0.5236
H 1.2129 -2.8509 -0.4822
H -1.0517 -0.5612 1.2587
H 0.7851 -2.2089 1.0853
H -0.0873 0.3873 -1.8515
O -2.6154 0.2956 -1.5711
C 1.7201 -0.7951 -0.2129
H -4.1882 -0.6167 -0.5476
H -1.1422 -2.8258 -0.2946
H 4.2574 0.5864 2.3494
H -0.8030 1.9664 -1.6944
H -0.7179 -1.6669 -1.5195
C -0.6731 -1.8519 -0.4440
C -1.7162 0.5069 -0.4844
H -2.1591 1.2516 0.1926
C -1.5022 -0.7907 0.2923
H 2.4597 2.0900 1.5411
H 1.7630 -0.5463 -1.2776
C -0.4724 1.0992 -1.1207
C 0.7801 -1.9794 0.0147
C 0.6374 1.5439 -0.1754
H 2.7191 -1.1274 0.0724
N 3.3521 0.2183 2.0918
C 2.6919 1.0992 1.1310
H 1.3691 2.0857 -0.7836
H -4.5536 0.1536 -2.0985
H -4.2628 1.1544 -0.6598
H 2.8081 0.1647 2.9433